Calculated geometry and vibrations (isolated molecules, Å, at the energy minimum):

CC(=O)N/C(=C/C#N)C1CC1, C8H10N2O:

Harmonic vibrations (cm^-1): 29, 56, 72, 80, 124, 150, 184, 250, 274, 337, 384, 443, 511, 552, 570, 610, 636, 701, 773, 815, 834, 864, 916, 950, 994, 1005, 1059, 1061, 1065, 1097, 1120, 1130, 1202, 1217, 1240, 1270, 1319, 1404, 1426, 1475, 1478, 1496, 1517, 1545, 1681, 1772, 2269, 3054, 3128, 3144, 3153, 3165, 3173, 3235, 3248, 3259, 3631
Zero-point energy: 106.0 kcal/mol
Entropy at 298.15 K (vibrations below 60 cm^-1 counted as 60): 449.4 J/(mol K)
Rotational constants (GHz): 1.711, 0.749, 0.538

21
C8H10N2O
O 0.735 2.713 0.730
C -0.934 -1.195 -0.198
H 0.104 -3.168 -0.224
C 0.067 -2.205 -0.709
H 2.489 2.398 2.549
C -1.193 1.232 -0.740
H -1.944 -2.572 -1.599
H 3.208 1.269 1.397
H 1.017 -1.829 -1.060
C 2.330 1.470 2.011
H 0.957 -0.400 1.105
C -1.143 -1.855 -1.525
H -1.572 -1.530 0.610
H -0.990 -1.253 -2.407
H 2.209 0.650 2.716
N 0.541 0.442 0.747
N -3.250 0.755 -2.229
C 1.129 1.633 1.114
C -0.543 0.236 -0.104
H -0.891 2.259 -0.626
C -2.325 0.950 -1.557

CC(=O)N/C(=C/CO)C1CC1, C8H13NO2:

Harmonic vibrations (cm^-1): 41, 52, 70, 80, 102, 149, 174, 220, 253, 265, 319, 349, 383, 519, 534, 559, 592, 635, 686, 784, 817, 835, 893, 911, 929, 986, 1003, 1011, 1024, 1057, 1060, 1104, 1109, 1131, 1139, 1189, 1211, 1226, 1256, 1279, 1337, 1359, 1404, 1422, 1432, 1477, 1478, 1498, 1518, 1526, 1552, 1712, 1758, 3032, 3053, 3129, 3132, 3141, 3143, 3153, 3163, 3217, 3232, 3249, 3638, 3835
Zero-point energy: 128.0 kcal/mol
Entropy at 298.15 K (vibrations below 60 cm^-1 counted as 60): 464.5 J/(mol K)
Rotational constants (GHz): 1.536, 0.723, 0.524

24
C8H13NO2
H 0.417 -2.296 -0.795
H 1.828 -2.763 0.263
H -3.443 -0.117 0.942
C -1.086 0.781 0.670
H 1.554 0.045 -1.124
N 0.761 0.619 -0.896
H -2.185 1.253 2.424
H 0.324 -2.624 2.281
O -2.911 -0.518 1.632
H 2.288 2.578 -2.487
H 1.598 -0.639 1.528
H -1.499 1.589 0.086
C 0.051 0.205 0.249
C 1.543 1.857 -2.822
O -0.427 2.436 -1.602
C -0.004 -2.147 1.370
H 1.047 2.263 -3.697
C 0.744 -0.927 0.926
H -1.173 -0.178 2.591
H 2.050 0.930 -3.083
C -1.817 0.364 1.906
H -1.069 -2.160 1.198
C 0.515 1.678 -1.729
C 0.895 -2.229 0.171

CC(=O)N/C(=C\CO)C1CC1, C8H13NO2:

Harmonic vibrations (cm^-1): 29, 65, 78, 100, 118, 168, 177, 204, 248, 295, 368, 466, 509, 537, 549, 567, 601, 625, 688, 795, 825, 837, 882, 910, 931, 991, 992, 1038, 1052, 1059, 1064, 1079, 1088, 1135, 1142, 1182, 1205, 1226, 1258, 1278, 1338, 1391, 1406, 1418, 1450, 1471, 1479, 1496, 1513, 1517, 1531, 1731, 1755, 3033, 3058, 3091, 3141, 3143, 3147, 3153, 3159, 3182, 3235, 3251, 3619, 3750
Zero-point energy: 128.4 kcal/mol
Entropy at 298.15 K (vibrations below 60 cm^-1 counted as 60): 453.6 J/(mol K)
Rotational constants (GHz): 1.373, 0.825, 0.561

24
C8H13NO2
O -0.336 1.306 -2.112
C 1.293 -0.212 1.273
H 0.393 -1.772 -2.976
C 0.270 -0.718 -3.212
C 0.084 0.109 0.477
H 0.514 -1.426 -0.832
C 1.248 -0.271 2.766
H 2.304 -2.074 1.987
H -3.024 1.128 0.858
H 2.223 0.123 0.830
C -0.023 0.134 -2.001
C -0.915 0.889 0.900
H -1.510 2.482 -1.050
C -2.186 1.179 0.163
H -0.544 -0.598 -3.922
O -2.200 2.488 -0.375
H 2.118 0.071 3.304
H 0.481 -2.174 1.938
H -0.780 1.384 1.853
H 1.179 -0.346 -3.682
C 1.361 -1.549 1.981
N 0.096 -0.512 -0.802
H -2.352 0.430 -0.616
H 0.304 -0.071 3.247

CC(=O)N/C(=C/O)C1CC1, C7H11NO2:

Harmonic vibrations (cm^-1): 45, 53, 82, 118, 152, 205, 240, 305, 326, 369, 404, 470, 489, 552, 578, 639, 699, 792, 825, 840, 911, 914, 947, 991, 1021, 1057, 1060, 1097, 1101, 1142, 1169, 1208, 1216, 1234, 1283, 1314, 1380, 1406, 1425, 1473, 1479, 1498, 1513, 1564, 1714, 1745, 3056, 3135, 3141, 3145, 3147, 3150, 3234, 3247, 3280, 3651, 3806
Zero-point energy: 110.1 kcal/mol
Entropy at 298.15 K (vibrations below 60 cm^-1 counted as 60): 430.1 J/(mol K)
Rotational constants (GHz): 2.120, 0.882, 0.647

21
C7H11NO2
C 0.993 -0.392 1.980
C 2.258 0.223 2.528
H 0.455 1.668 -2.660
H 0.255 -0.751 -2.181
H -1.455 -1.583 1.397
H -0.207 2.066 -1.007
H 1.995 0.859 3.370
H 2.895 -0.575 2.902
C -1.386 -1.268 0.372
C -1.452 0.649 -2.156
H -2.305 0.860 -1.529
C -0.181 1.378 -1.839
H 1.360 0.527 0.210
C -0.297 -0.092 -1.521
N 0.720 -0.086 0.681
O 0.277 -1.103 2.664
H -1.674 0.448 -3.193
C -0.380 -0.515 -0.099
H -2.273 -1.401 -1.304
O -2.409 -1.720 -0.407
H 2.810 0.809 1.795

CC(=O)N/C(=C\O)C1CC1, C7H11NO2:

Harmonic vibrations (cm^-1): 63, 70, 83, 126, 160, 212, 270, 281, 365, 391, 488, 539, 575, 586, 641, 653, 799, 809, 841, 876, 900, 928, 932, 997, 1044, 1052, 1062, 1080, 1090, 1142, 1201, 1208, 1230, 1245, 1301, 1357, 1410, 1421, 1470, 1475, 1480, 1497, 1514, 1565, 1704, 1742, 3059, 3137, 3141, 3142, 3153, 3158, 3198, 3233, 3251, 3384, 3619
Zero-point energy: 110.6 kcal/mol
Entropy at 298.15 K (vibrations below 60 cm^-1 counted as 60): 421.5 J/(mol K)
Rotational constants (GHz): 2.145, 0.896, 0.667

21
C7H11NO2
C 2.133 0.816 -1.083
C -0.114 0.615 0.167
H 2.544 0.597 -2.057
C 0.657 1.140 -0.984
O -1.178 1.039 2.294
H 2.574 0.273 -0.259
N -0.358 -0.782 0.063
H 0.127 1.149 -1.929
C 1.678 2.220 -0.801
H -2.392 -3.210 -0.258
H -1.292 -3.528 1.075
C -1.423 -1.491 0.501
C -1.420 -2.957 0.157
H -0.255 2.445 1.147
H 1.836 2.597 0.197
H 1.774 2.951 -1.588
O -2.345 -1.000 1.148
H -1.716 0.249 2.068
H 0.312 -1.280 -0.498
H -0.638 -3.234 -0.547
C -0.505 1.394 1.187